## Geometry of CCO[C@@]12NCN[C@@]13[C@H](S)CC[C@H]3[C@@H](C(N)=O)N2, C11H20N4O2S, calculated (gas phase, Å, at the energy minimum)

38
CCO[C@@]12NCN[C@@]13[C@H](S)CC[C@H]3[C@@H](C(N)=O)N2
C -3.8477 0.4474 1.0369
C -2.6459 0.9883 0.3021
O -1.5044 0.2782 0.7700
C -0.2860 0.7577 0.2952
N -0.0328 2.0897 0.8504
C 0.7298 1.8007 2.0650
N 1.6337 0.6944 1.7563
C 0.8986 -0.1569 0.8178
C 0.4084 -1.4846 1.4112
S 1.7252 -2.3317 2.3403
C 0.0977 -2.3142 0.1675
C 1.2437 -1.9837 -0.7969
C 1.6685 -0.5364 -0.4679
C 1.2192 0.5282 -1.4808
C 1.4621 0.1135 -2.9205
N 0.3507 -0.2186 -3.6213
O 2.5862 0.1007 -3.3829
N -0.1906 0.7279 -1.1523
H -3.9585 -0.6199 0.8548
H -4.7517 0.9527 0.7005
H -3.7395 0.6054 2.1081
H -2.5110 2.0543 0.4924
H -2.7515 0.8320 -0.7756
H 0.5758 2.5912 0.2123
H 1.2722 2.6740 2.4162
H 0.0306 1.4801 2.8362
H 2.4636 1.0561 1.3021
H -0.4550 -1.3505 2.0546
H 2.1403 -1.2428 2.9981
H -0.8557 -1.9759 -0.2378
H 0.0201 -3.3792 0.3827
H 2.0873 -2.6458 -0.6167
H 0.9493 -2.1083 -1.8372
H 2.7452 -0.4777 -0.3235
H 1.8259 1.4315 -1.3346
H -0.5134 -0.3434 -3.1244
H 0.4725 -0.6113 -4.5370
H -0.5630 1.5770 -1.5614

Rotational constants (GHz): 0.436, 0.374, 0.280